**Computed bonds broken and formed (isolated molecules, 298.15 K, bond dissociation enthalpies in kJ/mol, ±2 kJ/mol)**

CCc1cccc(NC(=O)CC(=O)OC)c1 + F -> COC(=O)CF + CCc1cccc(NC=O)c1: ΔH 95.5 kJ/mol
  broken: C-C in CCc1cccc(NC(=O)CC(=O)OC)c1 353.7, F-H in F 570.3
  formed: C-F in COC(=O)CF 436.1, C-H in CCc1cccc(NC=O)c1 392.4

Nc1cnn[nH]1 + OO -> Oc1cnn[nH]1 + NO: ΔH -81.7 kJ/mol
  broken: C-N in Nc1cnn[nH]1 458.9, O-O in OO 209.5
  formed: C-O in Oc1cnn[nH]1 484.2, N-O in NO 265.9

Cc1ccc(ON=O)cc1 + [H][H] -> O=NOc1ccccc1 + C: ΔH -42.9 kJ/mol
  broken: C-C in Cc1ccc(ON=O)cc1 434.4, H-H in [H][H] 435.4
  formed: C-H in O=NOc1ccccc1 474.7, C-H in C 438.0

c1ncc2nn[nH]c2n1 + ClCl -> Clc1ncnc2[nH]nnc12 + Cl: ΔH -123.7 kJ/mol
  broken: C-H in c1ncc2nn[nH]c2n1 449.9, Cl-Cl in ClCl 242.0
  formed: C-Cl in Clc1ncnc2[nH]nnc12 384.5, H-Cl in Cl 431.1

CCc1cccnc1F + Cl -> Fc1ncccc1CCCl + [H][H]: ΔH 65.2 kJ/mol
  broken: C-H in CCc1cccnc1F 428.3, Cl-H in Cl 431.1
  formed: C-Cl in Fc1ncccc1CCCl 358.8, H-H in [H][H] 435.4

COc1ccc(CN(C)C(=O)CS)cc1 + CCl -> CN(C)C(=O)CS + COc1ccc(CCl)cc1: ΔH 6.4 kJ/mol
  broken: N-C in COc1ccc(CN(C)C(=O)CS)cc1 325.9, C-Cl in CCl 349.7
  formed: N-C in CN(C)C(=O)CS 369.6, C-Cl in COc1ccc(CCl)cc1 299.6